Reaction energies (computed, gas phase, 298.15 K, ±3 kJ/mol)

| reaction | ΔH (kJ/mol) | ΔG (kJ/mol) |
| --- | --- | --- |
| C=C(C)C1CCC1c1ccco1 + O[N+](=O)[O-] → C=C(C)C1CCC1c1ccc([N+](=O)[O-])o1 + O | -107.3 | -100.6 |
| C=C(C)C1CCC1c1ccco1 + C → C=CC1CCC1c1ccco1 + CC | 28.0 | 23.2 |
| CC(=O)NC(CO)CCN + ClCl → NCCC(CO)NC(=O)CCl + Cl | -103.4 | -101.6 |
| CN(c1ccc(NC(=O)C2CCCCC2)nn1)C(C)(C)C + O[N+](=O)[O-] → CN(c1cc([N+](=O)[O-])c(NC(=O)C2CCCCC2)nn1)C(C)(C)C + O | -93.1 | -82.9 |
| CN(c1ccc(NC(=O)C2CCCCC2)nn1)C(C)(C)C + C → CC1CCCCC1 + CN(c1ccc(NC=O)nn1)C(C)(C)C | 36.7 | 26.1 |
| COCc1ccc(C(F)(F)F)cc1 + C → COC + Cc1ccc(C(F)(F)F)cc1 | 17.0 | 7.3 |
| COCc1ccc(C(F)(F)F)cc1 + ClCl → COC(Cl)c1ccc(C(F)(F)F)cc1 + Cl | -138.5 | -135.4 |
| C[SiH2]c1ccc([N+](=O)[O-])cc1 + ClCl → O=[N+]([O-])c1ccc([SiH2]CCl)cc1 + Cl | -100.8 | -97.1 |
| C[SiH2]c1ccc([N+](=O)[O-])cc1 + O[N+](=O)[O-] → C[SiH2]c1ccc([N+](=O)[O-])c([N+](=O)[O-])c1 + O | -80.8 | -74.1 |
| CC(C)c1ccc2ccc(C=O)cc2n1 + O[N+](=O)[O-] → CC(C)c1nc2cc(C=O)ccc2cc1[N+](=O)[O-] + O | -104.5 | -98.0 |
| CC(C)c1ccc2ccc(C=O)cc2n1 + CN → CN=Cc1ccc2ccc(C(C)C)nc2c1 + O | -23.0 | -17.3 |